Effects of one substituent (calculated, isolated molecules, 298.15 K, ±3 kJ/mol)

Addition of water to the C≡N bond with O

| substituent | molecule | product | reaction enthalpy (kJ/mol) |
| --- | --- | --- | --- |
| amino | Cc1ccc(CC(N)C#N)cc1 | Cc1ccc(CC(N)C(N)=O)cc1 | -87 |
| H | Cc1ccc(CCC#N)cc1 | Cc1ccc(CCC(N)=O)cc1 | -74 |
| 2-oxopropyl | CC(=O)CC(C#N)Cc1ccc(C)cc1 | CC(=O)CC(Cc1ccc(C)cc1)C(N)=O | -79 |
| hydroxy | Cc1ccc(CC(O)C#N)cc1 | Cc1ccc(CC(O)C(N)=O)cc1 | -95 |
| 4-fluorophenyl | Cc1ccc(CC(C#N)c2ccc(F)cc2)cc1 | Cc1ccc(CC(C(N)=O)c2ccc(F)cc2)cc1 | -76 |
| hydroxymethyl | Cc1ccc(CC(C#N)CO)cc1 | Cc1ccc(CC(CO)C(N)=O)cc1 | -83 |
| tert-butyl | Cc1ccc(CC(C#N)C(C)(C)C)cc1 | Cc1ccc(CC(C(N)=O)C(C)(C)C)cc1 | -70 |

Bond dissociation enthalpy

| substituent | molecule | product | bond dissociation enthalpy (kJ/mol) |
| --- | --- | --- | --- |
| acetyl | CC(=O)CNS(=O)(=O)c1cccc(C(=O)O)c1 | CC(=O)C[N]S(=O)(=O)c1cccc(C(=O)O)c1 + [H] | 438 |
| vinyl | C=CCNS(=O)(=O)c1cccc(C(=O)O)c1 | C=CC[N]S(=O)(=O)c1cccc(C(=O)O)c1 + [H] | 426 |
| fluoro | O=C(O)c1cccc(S(=O)(=O)NCF)c1 | O=C(O)c1cccc(S(=O)(=O)[N]CF)c1 + [H] | 441 |
| nitro | O=C(O)c1cccc(S(=O)(=O)NC[N+](=O)[O-])c1 | O=C(O)c1cccc(S(=O)(=O)[N]C[N+](=O)[O-])c1 + [H] | 449 |
| cyano | N#CCNS(=O)(=O)c1cccc(C(=O)O)c1 | N#CC[N]S(=O)(=O)c1cccc(C(=O)O)c1 + [H] | 432 |
| mercapto | O=C(O)c1cccc(S(=O)(=O)NCS)c1 | O=C(O)c1cccc(S(=O)(=O)[N]CS)c1 + [H] | 424 |
| ethynyl | C#CCNS(=O)(=O)c1cccc(C(=O)O)c1 | C#CC[N]S(=O)(=O)c1cccc(C(=O)O)c1 + [H] | 431 |
| ethyl | CCCNS(=O)(=O)c1cccc(C(=O)O)c1 | CCC[N]S(=O)(=O)c1cccc(C(=O)O)c1 + [H] | 423 |
| methylsulfonyl | CS(=O)(=O)CNS(=O)(=O)c1cccc(C(=O)O)c1 | CS(=O)(=O)C[N]S(=O)(=O)c1cccc(C(=O)O)c1 + [H] | 434 |
| hydroxymethyl | O=C(O)c1cccc(S(=O)(=O)NCCO)c1 | O=C(O)c1cccc(S(=O)(=O)[N]CCO)c1 + [H] | 425 |
| isopropyl | CC(C)CNS(=O)(=O)c1cccc(C(=O)O)c1 | CC(C)C[N]S(=O)(=O)c1cccc(C(=O)O)c1 + [H] | 423 |
| methyl | CCNS(=O)(=O)c1cccc(C(=O)O)c1 | CC[N]S(=O)(=O)c1cccc(C(=O)O)c1 + [H] | 425 |
| aminomethyl | NCCNS(=O)(=O)c1cccc(C(=O)O)c1 | NCC[N]S(=O)(=O)c1cccc(C(=O)O)c1 + [H] | 429 |
| methoxy | COCNS(=O)(=O)c1cccc(C(=O)O)c1 | COC[N]S(=O)(=O)c1cccc(C(=O)O)c1 + [H] | 434 |
| acetoxy | CC(=O)OCNS(=O)(=O)c1cccc(C(=O)O)c1 | CC(=O)OC[N]S(=O)(=O)c1cccc(C(=O)O)c1 + [H] | 439 |
| methylthio | CSCNS(=O)(=O)c1cccc(C(=O)O)c1 | CSC[N]S(=O)(=O)c1cccc(C(=O)O)c1 + [H] | 431 |
| formyl | O=CCNS(=O)(=O)c1cccc(C(=O)O)c1 | O=CC[N]S(=O)(=O)c1cccc(C(=O)O)c1 + [H] | 437 |
| chloro | O=C(O)c1cccc(S(=O)(=O)NCCl)c1 | O=C(O)c1cccc(S(=O)(=O)[N]CCl)c1 + [H] | 441 |
| acetamido | CC(=O)NCNS(=O)(=O)c1cccc(C(=O)O)c1 | CC(=O)NC[N]S(=O)(=O)c1cccc(C(=O)O)c1 + [H] | 448 |
| dimethylamino | CN(C)CNS(=O)(=O)c1cccc(C(=O)O)c1 | CN(C)C[N]S(=O)(=O)c1cccc(C(=O)O)c1 + [H] | 432 |

Proton affinity

| substituent | molecule | product | proton affinity (kJ/mol) |
| --- | --- | --- | --- |
| benzyl | O=C(CCl)CCc1ccccc1 | [OH+]=C(CCl)CCc1ccccc1 | 839 |
| carboxy | O=C(O)CC(=O)CCl | O=C(O)CC(=[OH+])CCl | 823 |
| cyano | N#CCC(=O)CCl | N#CCC(=[OH+])CCl | 753 |
| vinyl | C=CCC(=O)CCl | C=CCC(=[OH+])CCl | 816 |
| fluoro | O=C(CF)CCl | [OH+]=C(CF)CCl | 776 |
| ethynyl | C#CCC(=O)CCl | C#CCC(=[OH+])CCl | 796 |
| methoxy | COCC(=O)CCl | COCC(=[OH+])CCl | 817 |
| hydroxymethyl | O=C(CCl)CCO | OCCC(=[OH+])CCl | 836 |
| cyclopropyl | O=C(CCl)CC1CC1 | [OH+]=C(CCl)CC1CC1 | 824 |
| isopropyl | CC(C)CC(=O)CCl | CC(C)CC(=[OH+])CCl | 825 |
| nitro | O=C(CCl)C[N+](=O)[O-] | O=[N+]([O-])CC(=[OH+])CCl | 766 |
| methylsulfonyl | CS(=O)(=O)CC(=O)CCl | CS(=O)(=O)CC(=[OH+])CCl | 799 |
| acetyl | CC(=O)CC(=O)CCl | CC(=O)CC(=[OH+])CCl | 810 |
| hydroperoxy | O=C(CCl)COO | OOCC(=[OH+])CCl | 791 |
| phenyl | O=C(CCl)Cc1ccccc1 | [OH+]=C(CCl)Cc1ccccc1 | 828 |
| trifluoromethyl | O=C(CCl)CC(F)(F)F | [OH+]=C(CCl)CC(F)(F)F | 767 |
| mercapto | O=C(CS)CCl | [OH+]=C(CS)CCl | 806 |
| tert-butyl | CC(C)(C)CC(=O)CCl | CC(C)(C)CC(=[OH+])CCl | 833 |
| ethyl | CCCC(=O)CCl | CCCC(=[OH+])CCl | 819 |
| methyl | CCC(=O)CCl | CCC(=[OH+])CCl | 811 |